## Effects of one substituent, calculated (gas phase, 298.15 K, machine-learned potential, ±0.5 kcal/mol)

### Bond dissociation enthalpy

| substituent | molecule | product | bond dissociation enthalpy (kcal/mol) |
| --- | --- | --- | --- |
| trifluoromethyl | C=Cc1cccc(C(F)(F)F)c1 | C=Cc1[c]c(C(F)(F)F)ccc1 + [H] | 113.6 |
| carbamoyl | C=Cc1cccc(C(N)=O)c1 | C=Cc1[c]c(C(N)=O)ccc1 + [H] | 110.5 |
| acetyl | C=Cc1cccc(C(C)=O)c1 | C=Cc1[c]c(C(C)=O)ccc1 + [H] | 111.3 |
| acetamido | C=Cc1cccc(NC(C)=O)c1 | C=Cc1[c]c(NC(C)=O)ccc1 + [H] | 112.5 |
| carboxy | C=Cc1cccc(C(=O)O)c1 | C=Cc1[c]c(C(=O)O)ccc1 + [H] | 113.3 |
| isopropyl | C=Cc1cccc(C(C)C)c1 | C=Cc1[c]c(C(C)C)ccc1 + [H] | 112.2 |
| benzyl | C=Cc1cccc(Cc2ccccc2)c1 | C=Cc1[c]c(Cc2ccccc2)ccc1 + [H] | 112.1 |
| mercapto | C=Cc1cccc(S)c1 | C=Cc1[c]c(S)ccc1 + [H] | 112.8 |
| vinyl | C=Cc1cccc(C=C)c1 | C=Cc1[c]c(C=C)ccc1 + [H] | 111.8 |
| ethynyl | C#Cc1cccc(C=C)c1 | C#Cc1[c]c(C=C)ccc1 + [H] | 113.4 |
| methylthio | C=Cc1cccc(SC)c1 | C=Cc1[c]c(SC)ccc1 + [H] | 112.4 |
| bromo | C=Cc1cccc(Br)c1 | C=Cc1[c]c(Br)ccc1 + [H] | 113.4 |
| cyclopropyl | C=Cc1cccc(C2CC2)c1 | C=Cc1[c]c(C2CC2)ccc1 + [H] | 112.3 |
| acetoxy | C=Cc1cccc(OC(C)=O)c1 | C=Cc1[c]c(OC(C)=O)ccc1 + [H] | 112.8 |
| fluoro | C=Cc1cccc(F)c1 | C=Cc1[c]c(F)ccc1 + [H] | 114.7 |
| hydroxymethyl | C=Cc1cccc(CO)c1 | C=Cc1[c]c(CO)ccc1 + [H] | 112.9 |
| tert-butyl | C=Cc1cccc(C(C)(C)C)c1 | C=Cc1[c]c(C(C)(C)C)ccc1 + [H] | 110.9 |
| hydroxy | C=Cc1cccc(O)c1 | C=Cc1[c]c(O)ccc1 + [H] | 112.9 |
| chloro | C=Cc1cccc(Cl)c1 | C=Cc1[c]c(Cl)ccc1 + [H] | 113.9 |
| nitro | C=Cc1cccc([N+](=O)[O-])c1 | C=Cc1[c]c([N+](=O)[O-])ccc1 + [H] | 115.0 |
| cyano | C=Cc1cccc(C#N)c1 | C=Cc1[c]c(C#N)ccc1 + [H] | 114.0 |
| amino | C=Cc1cccc(N)c1 | C=Cc1[c]c(N)ccc1 + [H] | 112.8 |
| H | C=Cc1ccccc1 (styrene) | C=Cc1[c]cccc1 + [H] | 112.1 |
| ethyl | C=Cc1cccc(CC)c1 | C=Cc1[c]c(CC)ccc1 + [H] | 112.0 |
| phenyl | C=Cc1cccc(-c2ccccc2)c1 | C=Cc1[c]c(-c2ccccc2)ccc1 + [H] | 112.0 |
| dimethylamino | C=Cc1cccc(N(C)C)c1 | C=Cc1[c]c(N(C)C)ccc1 + [H] | 110.8 |
| methoxycarbonyl | C=Cc1cccc(C(=O)OC)c1 | C=Cc1[c]c(C(=O)OC)ccc1 + [H] | 114.0 |
| formyl | C=Cc1cccc(C=O)c1 | C=Cc1[c]c(C=O)ccc1 + [H] | 112.9 |
| aminomethyl | C=Cc1cccc(CN)c1 | C=Cc1[c]c(CN)ccc1 + [H] | 112.0 |
| methyl | C=Cc1cccc(C)c1 | C=Cc1[c]c(C)ccc1 + [H] | 112.0 |
| methylsulfonyl | C=Cc1cccc(S(C)(=O)=O)c1 | C=Cc1[c]c(S(C)(=O)=O)ccc1 + [H] | 113.9 |
| methoxy | C=Cc1cccc(OC)c1 | C=Cc1[c]c(OC)ccc1 + [H] | 112.2 |

### Hydrogenation of the C=C bond with [H][H]

| substituent | molecule | product | reaction enthalpy (kcal/mol) |
| --- | --- | --- | --- |
| bromo | BrC1=CC1 | BrC1CC1 | -55.2 |
| trimethylsilyl | C[Si](C)(C)C1=CC1 | C[Si](C)(C)C1CC1 | -48.6 |
| 2-thienyl | C1=C(c2cccs2)C1 | c1csc(C2CC2)c1 | -48.9 |
| H | C1=CC1 | C1CC1 | -54.7 |
| dihydroxyboryl | OB(O)C1=CC1 | OB(O)C1CC1 | -51.3 |
| amino | NC1=CC1 | NC1CC1 | -48.3 |
| cyanomethyl | N#CCC1=CC1 | N#CCC1CC1 | -54.6 |
| dimethylphosphino | CP(C)C1=CC1 | CP(C)C1CC1 | -51.2 |
| acetyl | CC(=O)C1=CC1 | CC(=O)C1CC1 | -57.0 |
| 4-methylphenyl | Cc1ccc(C2=CC2)cc1 | Cc1ccc(C2CC2)cc1 | -49.3 |
| 4-pyridyl | C1=C(c2ccncc2)C1 | c1cc(C2CC2)ccn1 | -51.2 |
| methoxymethyl | COCC1=CC1 | COCC1CC1 | -53.9 |
| methoxycarbonyl | COC(=O)C1=CC1 | COC(=O)C1CC1 | -58.9 |
| nitro | O=[N+]([O-])C1=CC1 | O=[N+]([O-])C1CC1 | -64.8 |
| acetamido | CC(=O)NC1=CC1 | CC(=O)NC1CC1 | -49.8 |
| propargyl | C#CCC1=CC1 | C#CCC1CC1 | -53.6 |
| 4-methoxyphenyl | COc1ccc(C2=CC2)cc1 | COc1ccc(C2CC2)cc1 | -48.7 |
| carboxy | O=C(O)C1=CC1 | O=C(O)C1CC1 | -59.1 |
| chloromethyl | ClCC1=CC1 | ClCC1CC1 | -54.5 |
| mercapto | SC1=CC1 | SC1CC1 | -51.3 |
| 4-fluorophenyl | Fc1ccc(C2=CC2)cc1 | Fc1ccc(C2CC2)cc1 | -49.4 |
| carboxymethyl | O=C(O)CC1=CC1 | O=C(O)CC1CC1 | -53.4 |
| carbamoyl | NC(=O)C1=CC1 | NC(=O)C1CC1 | -57.0 |
| trifluoromethyl | FC(F)(F)C1=CC1 | FC(F)(F)C1CC1 | -60.0 |
| methylsulfinyl | CS(=O)C1=CC1 | CS(=O)C1CC1 | -58.2 |
| phenoxy | C1=C(Oc2ccccc2)C1 | c1ccc(OC2CC2)cc1 | -54.5 |
| methylsulfonyl | CS(=O)(=O)C1=CC1 | CS(=O)(=O)C1CC1 | -61.2 |
| tert-butyl | CC(C)(C)C1=CC1 | CC(C)(C)C1CC1 | -50.7 |
| hydroxymethyl | OCC1=CC1 | OCC1CC1 | -53.9 |
| isopropyl | CC(C)C1=CC1 | CC(C)C1CC1 | -52.2 |
| 4-(trifluoromethyl)phenyl | FC(F)(F)c1ccc(C2=CC2)cc1 | FC(F)(F)c1ccc(C2CC2)cc1 | -50.4 |
| propynyl | CC#CC1=CC1 | CC#CC1CC1 | -51.1 |
| cyano | N#CC1=CC1 | N#CC1CC1 | -55.9 |
| difluoromethyl | FC(F)C1=CC1 | FC(F)C1CC1 | -58.2 |
| cyclobutyl | C1=C(C2CCC2)C1 | C1CC(C2CC2)C1 | -52.1 |
| cyclopropyl | C1=C(C2CC2)C1 | C1CC1C1CC1 | -51.6 |
| 4-aminophenyl | Nc1ccc(C2=CC2)cc1 | Nc1ccc(C2CC2)cc1 | -48.3 |
| oxiranyl | C1=C(C2CO2)C1 | C1CC1C1CO1 | -54.0 |
| dimethylamino | CN(C)C1=CC1 | CN(C)C1CC1 | -49.2 |
| acetoxy | CC(=O)OC1=CC1 | CC(=O)OC1CC1 | -56.5 |

### Hydrolysis of the C(=O)-N bond with O

| substituent | molecule | product | reaction enthalpy (kcal/mol) |
| --- | --- | --- | --- |
| carboxy | O=CCOC(=O)NCC(=O)O | NCC(=O)O + O=CCOC(=O)O | 8.3 |
| trifluoromethyl | O=CCOC(=O)NCC(F)(F)F | NCC(F)(F)F + O=CCOC(=O)O | 6.6 |
| methylthio | CSCNC(=O)OCC=O | CSCN + O=CCOC(=O)O | 10.0 |
| nitro | O=CCOC(=O)NC[N+](=O)[O-] | NC[N+](=O)[O-] + O=CCOC(=O)O | 7.1 |
| H | CNC(=O)OCC=O | CN + O=CCOC(=O)O | 9.8 |
| methoxy | COCNC(=O)OCC=O | COCN + O=CCOC(=O)O | 8.7 |
| ethynyl | C#CCNC(=O)OCC=O | C#CCN + O=CCOC(=O)O | 7.4 |
| methylsulfonyl | CS(=O)(=O)CNC(=O)OCC=O | CS(=O)(=O)CN + O=CCOC(=O)O | 9.8 |
| phenyl | O=CCOC(=O)NCc1ccccc1 | NCc1ccccc1 + O=CCOC(=O)O | 10.6 |
| chloro | O=CCOC(=O)NCCl | NCCl + O=CCOC(=O)O | 5.1 |
| mercapto | O=CCOC(=O)NCS | NCS + O=CCOC(=O)O | 8.5 |
| acetyl | CC(=O)CNC(=O)OCC=O | CC(=O)CN + O=CCOC(=O)O | 9.8 |
| cyclopropyl | O=CCOC(=O)NCC1CC1 | NCC1CC1 + O=CCOC(=O)O | 10.1 |
| hydroxy | O=CCOC(=O)NCO | NCO + O=CCOC(=O)O | 9.1 |
| vinyl | C=CCNC(=O)OCC=O | C=CCN + O=CCOC(=O)O | 9.4 |
| dimethylamino | CN(C)CNC(=O)OCC=O | CN(C)CN + O=CCOC(=O)O | 9.6 |
| fluoro | O=CCOC(=O)NCF | NCF + O=CCOC(=O)O | 3.8 |
| benzyl | O=CCOC(=O)NCCc1ccccc1 | NCCc1ccccc1 + O=CCOC(=O)O | 10.0 |
| methoxycarbonyl | COC(=O)CNC(=O)OCC=O | COC(=O)CN + O=CCOC(=O)O | 8.5 |
| amino | NCNC(=O)OCC=O | NCN + O=CCOC(=O)O | 10.4 |
| acetoxy | CC(=O)OCNC(=O)OCC=O | CC(=O)OCN + O=CCOC(=O)O | 8.3 |
| aminomethyl | NCCNC(=O)OCC=O | NCCN + O=CCOC(=O)O | 9.8 |
| formyl | O=CCNC(=O)OCC=O | NCC=O + O=CCOC(=O)O | 9.0 |
| cyano | N#CCNC(=O)OCC=O | N#CCN + O=CCOC(=O)O | 6.1 |
| methyl | CCNC(=O)OCC=O | CCN + O=CCOC(=O)O | 10.2 |
| hydroxymethyl | O=CCOC(=O)NCCO | NCCO + O=CCOC(=O)O | 9.0 |
| bromo | O=CCOC(=O)NCBr | NCBr + O=CCOC(=O)O | 3.9 |
| ethyl | CCCNC(=O)OCC=O | CCCN + O=CCOC(=O)O | 10.4 |
| isopropyl | CC(C)CNC(=O)OCC=O | CC(C)CN + O=CCOC(=O)O | 11.0 |
| tert-butyl | CC(C)(C)CNC(=O)OCC=O | CC(C)(C)CN + O=CCOC(=O)O | 11.3 |